**Computed reaction enthalpies from bond strengths (isolated molecules, 298.15 K, bond dissociation enthalpies in kJ/mol, machine-learned potential, ±2 kJ/mol)**

Sc1cncnc1 + CCl (chloromethane) -> Cc1ncc(S)cn1 + Cl (hydrogen chloride)
Broken: C-H in Sc1cncnc1 458.8, C-Cl in CCl (chloromethane) 349.7
Formed: C-C in Cc1ncc(S)cn1 432.1, H-Cl in Cl (hydrogen chloride) 431.1
ΔH = 808.5 - 863.2 = -54.7 kJ/mol